## Computed conformers (gas phase, atoms numbered as in the SMILES, hydrogens last, machine-learned potential, ±0.1 kcal/mol)

### C#CCC(=S)COc1ccccc1

conformer	shape	energy above the lowest (kcal/mol)
1	C2-C3-C4-S5 120°; C3-C4-C6-O7 -33°; C4-C6-O7-C8 -72°; C6-O7-C8-C9 -3°	0.00
2	C2-C3-C4-S5 -125°; C3-C4-C6-O7 39°; C4-C6-O7-C8 -172°; C6-O7-C8-C9 174°	0.70
3	C2-C3-C4-S5 113°; C3-C4-C6-O7 174°; C4-C6-O7-C8 -78°; C6-O7-C8-C9 1°	1.28
4	C2-C3-C4-S5 -98°; C3-C4-C6-O7 -35°; C4-C6-O7-C8 -82°; C6-O7-C8-C9 4°	1.54

### C#CCC(=S)CS

conformer	shape	energy above the lowest (kcal/mol)
1	C2-C3-C4-S5 -126°; C3-C4-C6-S7 73°; C4-C6-S7-H13 65°	0.00
2	C2-C3-C4-S5 -138°; C3-C4-C6-S7 57°; C4-C6-S7-H13 -80°	0.48
3	C2-C3-C4-S5 -152°; C3-C4-C6-S7 -95°; C4-C6-S7-H13 70°	2.11
4	C2-C3-C4-S5 -88°; C3-C4-C6-S7 -51°; C4-C6-S7-H13 165°	4.71